Vibrations, computed (isolated molecules, harmonic)

**CC(=O)C[C@@H](O)[C@H](O)COC(C)=O, C8H14O5**

Frequencies (harmonic, cm-1): 25, 33, 48, 60, 86, 107, 114, 140, 165, 187, 254, 281, 313, 327, 412, 432, 461, 506, 524, 562, 579, 583, 618, 634, 692, 833, 843, 874, 916, 947, 983, 998, 1016, 1072, 1076, 1110, 1118, 1132, 1149, 1199, 1239, 1264, 1294, 1303, 1307, 1350, 1383, 1400, 1401, 1411, 1419, 1443, 1456, 1473, 1480, 1481, 1486, 1488, 1495, 1759, 1773, 3012, 3025, 3037, 3046, 3069, 3073, 3094, 3117, 3144, 3157, 3166, 3185, 3720, 3777
Zero-point energy: 6.084 eV
Entropy at 298.15 K (vibrations below 60 cm^-1 counted as 60): 515.1 J/(mol K)
Rotational constants (GHz): 2.037, 0.325, 0.307

**CC(=O)C[C@@H](O)[C@@H](O)CP(C)C, C8H17O3P**

Frequencies (harmonic, cm-1): 35, 44, 57, 68, 99, 104, 121, 164, 189, 193, 215, 254, 266, 280, 297, 330, 404, 420, 459, 481, 496, 548, 579, 631, 688, 736, 755, 803, 822, 834, 862, 882, 928, 963, 967, 984, 999, 1068, 1088, 1115, 1154, 1175, 1200, 1220, 1241, 1255, 1316, 1323, 1333, 1346, 1377, 1393, 1398, 1414, 1442, 1450, 1466, 1470, 1472, 1477, 1481, 1486, 1490, 1757, 2980, 3004, 3026, 3028, 3030, 3031, 3046, 3096, 3098, 3116, 3116, 3117, 3127, 3129, 3166, 3767, 3768
Zero-point energy: 6.696 eV
Entropy at 298.15 K (vibrations below 60 cm^-1 counted as 60): 527.0 J/(mol K)
Rotational constants (GHz): 2.078, 0.303, 0.290

**CC(=O)C[C@@H](O)[C@H](O)CP(C)C, C8H17O3P**

Frequencies (harmonic, cm-1): 30, 37, 50, 70, 110, 116, 134, 148, 189, 204, 210, 257, 271, 279, 316, 330, 370, 407, 446, 470, 531, 586, 616, 665, 690, 729, 768, 799, 822, 840, 860, 878, 904, 952, 966, 981, 986, 1067, 1075, 1098, 1123, 1184, 1199, 1218, 1234, 1245, 1316, 1326, 1332, 1347, 1380, 1402, 1404, 1433, 1443, 1458, 1464, 1467, 1471, 1473, 1478, 1482, 1486, 1758, 3022, 3025, 3026, 3030, 3034, 3046, 3049, 3079, 3092, 3111, 3113, 3117, 3123, 3128, 3166, 3755, 3789
Zero-point energy: 6.701 eV
Entropy at 298.15 K (vibrations below 60 cm^-1 counted as 60): 524.4 J/(mol K)
Rotational constants (GHz): 1.441, 0.349, 0.340

**CC(=O)C[C@@H](O)[C@@H](O)C[N+](=O)[O-], C6H11NO5**

Frequencies (harmonic, cm-1): 26, 49, 59, 76, 112, 115, 126, 215, 245, 278, 331, 369, 406, 459, 486, 520, 528, 546, 594, 626, 633, 736, 827, 861, 913, 932, 967, 987, 1059, 1066, 1112, 1130, 1176, 1198, 1207, 1244, 1261, 1308, 1325, 1351, 1395, 1399, 1402, 1416, 1421, 1444, 1468, 1472, 1486, 1487, 1611, 1758, 3001, 3028, 3034, 3046, 3094, 3100, 3117, 3166, 3179, 3752, 3795
Zero-point energy: 4.992 eV
Entropy at 298.15 K (vibrations below 60 cm^-1 counted as 60): 478.1 J/(mol K)
Rotational constants (GHz): 2.571, 0.387, 0.348

**CC(=O)C[C@@H](O)[C@H](O)C[N+](=O)[O-], C6H11NO5**

Frequencies (harmonic, cm-1): 17, 40, 52, 78, 111, 121, 148, 174, 259, 302, 327, 350, 386, 453, 477, 506, 539, 606, 618, 642, 676, 754, 822, 864, 876, 946, 979, 986, 1013, 1080, 1101, 1130, 1162, 1198, 1219, 1227, 1238, 1311, 1340, 1362, 1385, 1396, 1406, 1417, 1434, 1448, 1472, 1476, 1479, 1486, 1608, 1759, 3017, 3037, 3046, 3084, 3106, 3109, 3117, 3168, 3186, 3736, 3766
Zero-point energy: 4.998 eV
Entropy at 298.15 K (vibrations below 60 cm^-1 counted as 60): 477.1 J/(mol K)
Rotational constants (GHz): 1.522, 0.488, 0.452

**CC(=O)C[C@@H](O)[C@@H](O)Cc1ccc(N)cc1, C12H17NO3**

Frequencies (harmonic, cm-1): 20, 37, 40, 71, 95, 112, 123, 130, 167, 238, 270, 280, 312, 324, 330, 353, 405, 418, 434, 469, 482, 503, 527, 560, 595, 612, 638, 651, 654, 727, 799, 816, 831, 835, 860, 864, 868, 946, 964, 971, 984, 991, 1034, 1062, 1089, 1107, 1114, 1127, 1144, 1191, 1198, 1202, 1233, 1237, 1259, 1293, 1305, 1324, 1347, 1357, 1360, 1377, 1401, 1412, 1435, 1443, 1462, 1471, 1473, 1486, 1502, 1560, 1632, 1658, 1676, 1759, 3003, 3030, 3040, 3046, 3048, 3087, 3094, 3116, 3160, 3166, 3166, 3178, 3183, 3566, 3667, 3757, 3793
Zero-point energy: 7.572 eV
Entropy at 298.15 K (vibrations below 60 cm^-1 counted as 60): 539.2 J/(mol K)
Rotational constants (GHz): 0.722, 0.307, 0.253